Electron affinities of radicals, computed (gas phase, 298.15 K, machine-learned potential, ±0.5 kcal/mol)

radical,anion,electron affinity (kcal/mol)
COc1ccc(C([NH])COC(C)=O)cc1,COc1ccc(C([NH-])COC(C)=O)cc1,31.4
[O]Nc1ccccc1Br,[O-]Nc1ccccc1Br,32.0
O=C(O)[CH]N1CC1,O=C(O)[CH-]N1CC1,32.6
O[N]c1ccccc1Br,O[N-]c1ccccc1Br,39.3
[CH2]C(=O)OCC(N)c1ccc(OC)cc1,[CH2-]C(=O)OCC(N)c1ccc(OC)cc1,45.8
[CH2]C(=O)OCN(C=O)CN,[CH2-]C(=O)OCN(C=O)CN,55.5
Cc1ncc([S])cn1,Cc1ncc([S-])cn1,63.7
[O]C(=O)CN1CC1,O=C([O-])CN1CC1,80.3